## Enthalpies of isomers (calculated, gas phase, 298.15 K)

### C14H23N7O2 (±0.014 eV)

isomer: ΔH relative to the lowest isomer listed (eV)
OC[C@@]12CC[C@@]1(N[C@H]1CNOC1)C[C@H](/N=C/n1nccn1)CN2: 0.000
OC[C@@]12CC[C@@]1(N[C@@H]1CNOC1)C[C@H](/N=C\n1nccn1)CN2: 0.007
OC[C@@]12CC[C@@]1(N[C@@H]1CNOC1)C[C@@H](/N=C\n1nccn1)CN2: 0.145
OC[C@@]12CC[C@@]1(N[C@@H]1CNOC1)C[C@H](/N=C/n1nccn1)CN2: 0.151

### C8H11NO2 (±0.009 eV)

C#C[C@H]1CC[C@H]([N+](=O)[O-])CC1: 0.000
C#C[C@H]1CC[C@@H]([N+](=O)[O-])CC1: 0.085

### C7H10N2O2 (±0.02 eV)

NCc1ccc(CC(=O)O)[nH]1: 0.000
CC(=O)Nc1ccc(CO)[nH]1: 0.219
CN(C)c1ccc(C(=O)O)[nH]1: 0.266
COC(=O)c1ccc(CN)[nH]1: 0.284
OCCc1nccc(CO)n1: 0.643

### C6H8BNO6 (±0.01 eV)

COC(=O)[C@@H]1C(=O)NC(=O)[C@H]1B(O)O: 0.000
COC(=O)[C@@H]1C(=O)NC(=O)[C@@H]1B(O)O: 0.012

### C5H4F3NO5 (±0.01 eV)

O=C(O)/C=N/OC(=O)COC(F)(F)F: 0.000
O=C(O)/C=N\OC(=O)COC(F)(F)F: 0.151

### C12H18N2O2 (±0.03 eV)

COc1ccc(CC(=O)NCN(C)C)cc1: 0.000
c1nc(OC[C@@H]2C[C@H]3CCCC[C@@H]3O2)c[nH]1: 0.146
C=C(CCC(C)C)Oc1ccnc(OC)n1: 0.284
COCC/N=C(\Cc1ccc(N)cc1)OC: 0.623
COc1ccc(CC(=N)OCN(C)C)cc1: 0.643
C#C[C@@H]1C[C@@]2(O)CCC[C@@H]2CCN1/C=N/O: 3.092